Calculated geometry (isolated molecules, Å, at the energy minimum)

CO[C@H]1NCS[C@](Cl)(OC(=O)c2nnc(C(=O)O)o2)[C@H]1F, C9H9ClFN3O6S:

Rotational constants (GHz): 0.466, 0.138, 0.120

30
CO[C@H]1NCS[C@](Cl)(OC(=O)c2nnc(C(=O)O)o2)[C@H]1F
C -0.8514 -0.7348 -1.7244
C -1.0033 -1.9293 0.3585
H 1.8342 0.3388 4.0031
H 1.8536 -1.0925 0.2905
Cl -2.4812 -2.8149 -0.0496
C -0.5944 0.6502 -2.2066
O -0.1171 -0.1837 3.5153
O -0.9243 -0.7092 -0.3803
H 2.5575 -2.5811 0.9358
C 0.1468 -0.6766 2.2418
H 0.3257 0.1396 1.5312
O -0.9596 -1.6726 -2.4503
O -0.6802 0.8789 -3.5331
H 0.1479 4.3848 -3.8533
C 1.6643 -1.9614 0.9194
H -1.9827 -0.7802 1.8843
F -1.2868 -2.5092 2.6295
C -0.3357 2.8943 -4.9120
H 0.8593 1.6246 3.2526
O -0.5831 2.3626 -5.9504
C -0.3642 2.1795 -3.6034
S 0.4025 -3.0228 0.0955
N -0.1029 2.7101 -2.4533
C -1.1093 -1.4275 1.8070
H 0.5209 1.1133 4.9218
O -0.0051 4.1818 -4.7875
H 1.1596 -2.3121 2.8548
C 0.8391 0.7759 3.9410
N 1.3256 -1.5210 2.2418
N -0.2557 1.6944 -1.5198

CO[C@H]1NCS[C@](Cl)(OC(=O)c2nnc(C(=O)O)o2)[C@@H]1F, C9H9ClFN3O6S:

Rotational constants (GHz): 0.443, 0.143, 0.125

30
CO[C@H]1NCS[C@](Cl)(OC(=O)c2nnc(C(=O)O)o2)[C@@H]1F
C -1.0808 -0.8275 -1.7458
H -1.3997 -0.8312 1.1268
H -1.6945 3.5131 0.5786
H -3.0143 -1.5388 1.2675
O -2.7445 2.3525 -0.7758
Cl -0.7912 -1.4620 -3.3757
C -2.0869 1.1586 -0.5009
C -2.3573 -0.9592 0.6239
N 3.2429 0.1069 1.5007
C 2.0768 -0.9862 0.0798
S -2.1069 -2.0157 -0.8580
C -2.7236 3.2551 0.3202
C -1.7746 0.5332 -1.8618
C 1.0259 -1.5239 -0.8249
O 0.1387 -0.5424 -1.0739
C 3.8630 -0.9752 1.1560
H -3.8352 0.2318 -0.0919
H -1.1397 1.3335 0.0231
O 1.0090 -2.6473 -1.2224
F -0.9366 1.3816 -2.5423
H 6.5812 -1.0306 2.7496
C 5.1876 -1.4733 1.6061
H -2.6909 0.4049 -2.4382
O 5.6789 -2.4856 1.1951
H -3.2201 2.8276 1.1907
N -2.9251 0.3264 0.3453
O 3.1866 -1.7232 0.2627
N 2.0533 0.1007 0.7835
O 5.7273 -0.6506 2.5055
H -3.2494 4.1471 -0.0036

CO[C@H]1NCS[C@H](S)[C@H]1OC(=O)c1ccccc1CN, C13H18N2O3S2:

Rotational constants (GHz): 0.474, 0.197, 0.180

38
CO[C@H]1NCS[C@H](S)[C@H]1OC(=O)c1ccccc1CN
C -0.6923 3.4541 -1.1887
O 0.3172 0.0758 -0.5394
N 0.5675 -2.4503 0.8411
S -0.8904 -2.6471 -1.4907
H -2.9023 0.4610 1.4018
H 3.7608 -2.1092 1.7082
H 2.1011 -0.4136 -1.4491
C -0.7898 2.1569 -0.6791
H -3.2429 2.6925 1.5809
H 0.1834 -1.0785 -2.8790
H -1.3926 5.4769 -1.0898
C -1.4851 4.4767 -0.6922
H -3.0346 4.9821 0.7077
H -0.0952 -1.7917 1.2463
H 1.0014 -3.4382 -3.6962
C -1.7162 1.8615 0.3384
C 2.9576 -1.4947 2.1233
O 0.6960 1.3333 -2.3581
H 2.2971 -2.1216 2.7197
H 3.3865 -0.7124 2.7415
C 1.2284 -0.9109 -1.0245
H 2.3702 -2.4838 -0.1560
H 0.6537 -4.1178 -0.3876
H -1.1069 0.6735 2.8185
H -0.0033 0.3360 1.6722
H -1.8932 -0.2733 0.1734
S 1.8376 -2.8160 -2.8598
C -1.9119 0.4900 0.9478
C -2.5130 2.9064 0.8104
N -0.9430 0.1228 1.9859
H 0.0193 3.6370 -1.9806
C -0.0773 -3.3945 -0.0270
C 0.5509 -1.7545 -2.1115
C 0.1381 1.1693 -1.3014
C 1.6456 -1.7347 0.1907
H -0.8663 -3.9204 0.5041
O 2.2455 -0.8416 1.0837
C -2.4015 4.1989 0.3151

CO[C@H]1NCS[C@@H](S)[C@H]1OC(=O)c1ccccc1CN, C13H18N2O3S2:

Rotational constants (GHz): 0.514, 0.170, 0.151

38
CO[C@H]1NCS[C@@H](S)[C@H]1OC(=O)c1ccccc1CN
H 1.2708 -1.3716 4.0809
H 0.5415 2.2898 -1.3975
H -4.8470 0.7667 0.2114
H -3.2634 0.9869 -2.7189
C -4.0502 0.3579 0.8311
H 2.5492 -2.2193 -1.6341
C 3.2325 -2.5715 1.5928
C 3.3158 -2.1438 -0.8667
H -3.7533 3.2834 -2.4172
H -2.6544 -0.4754 -1.0895
N -3.3254 1.3492 -1.7763
O 1.5292 0.0266 -1.4263
H 3.7724 -0.2523 -1.4211
H 3.8359 -3.1017 -0.8329
S -0.4066 3.0097 0.6115
C 2.7371 -2.3820 2.8768
H -1.5534 2.4902 1.0620
H -0.7245 0.4619 -2.1030
C 1.6616 -1.5272 3.0858
N 4.2698 -1.1239 -1.2927
C -0.9708 0.8243 -1.1031
C 2.6894 -1.9104 0.4908
C 1.0872 -0.8756 2.0043
H 4.9617 -0.9741 -0.5696
H -4.0512 -0.7320 0.7506
H 3.1874 -2.9036 3.7098
H 0.2484 -0.2103 2.1459
H -3.2117 3.1404 -0.7414
C -0.4893 2.2779 -1.0475
O -0.3095 0.0040 -0.1377
C -2.4688 0.5862 -0.8878
C 1.5969 -1.0549 0.7156
C 0.9761 -0.2990 -0.4010
C -3.0616 2.7701 -1.7544
H 4.0607 -3.2502 1.4330
O -2.7867 0.8761 0.4462
S -1.3943 3.2351 -2.2976
H -4.2014 0.6424 1.8676

CO[C@H]1NCS[C@@H](S)[C@@H]1OC(=O)c1ccccc1CN, C13H18N2O3S2:

Rotational constants (GHz): 0.463, 0.181, 0.148

38
CO[C@H]1NCS[C@@H](S)[C@@H]1OC(=O)c1ccccc1CN
N 4.3445 0.5996 -0.2043
C -1.1246 -2.5059 -0.6221
H 3.6710 0.7103 -0.9526
H -0.5986 1.6576 1.5382
H -4.0561 1.4793 -1.9740
H -2.9365 -0.4477 -0.2451
H -4.0044 -2.4408 -1.0762
O -2.1019 0.9782 -1.4761
H -2.9334 2.8115 -1.6085
H 4.4592 -0.3895 1.6174
C 0.8523 2.3922 2.9416
H 5.1021 0.0409 -0.5757
H 0.1505 3.0260 3.4644
C 2.1833 2.3369 3.3420
H -1.6823 -2.6084 0.3121
C 0.8674 0.0777 -0.0216
H -2.6593 -0.8363 -3.1139
C 3.6940 -0.1281 0.8863
C 0.4306 1.6273 1.8651
C -3.4497 -2.3426 -2.0098
C -3.2418 1.8091 -1.3298
S -1.9762 -3.4185 -1.9313
H -3.5813 1.8099 -0.2905
H 3.2136 -1.0567 0.5645
C 2.6794 0.7505 1.5731
C -1.0006 -1.0239 -0.9698
O -0.3991 -0.3575 0.1404
C 1.3382 0.8211 1.1741
N -3.1563 -0.9517 -2.2370
C 3.0777 1.5174 2.6669
C -2.3610 -0.3585 -1.1785
H 4.1104 1.4677 2.9850
H 1.0318 -2.9497 -1.4506
S 0.4668 -3.2907 -0.2853
H -4.0627 -2.7353 -2.8176
O 1.5162 -0.1067 -1.0224
H -0.3852 -0.8920 -1.8596
H 2.5221 2.9275 4.1815

CO[C@H]1Nc2ccccc2[C@H]1CCO, C11H15NO2:

Rotational constants (GHz): 1.232, 0.512, 0.395

29
CO[C@H]1Nc2ccccc2[C@H]1CCO
C 0.3885 -0.7258 -0.9863
C -0.6350 0.4993 2.9767
H -1.1395 2.5086 1.1130
H -1.6454 0.6021 3.3606
H 1.2525 1.2206 -0.9812
C 1.1582 -2.8284 -0.0492
H -0.2345 -0.4598 3.3124
C 0.5676 0.6267 0.9447
H 1.6083 -3.3940 0.7550
H 1.4386 -0.9758 2.0098
H 1.1110 1.4727 1.3668
C -0.8740 1.4922 -1.0448
H -1.7663 1.0363 -0.6125
H -0.4723 -0.8005 -2.9525
H -0.1531 -3.2510 -3.1597
H -1.7467 3.4435 -1.1627
H 0.8776 -4.5280 -1.3243
H -0.0124 1.3068 3.3733
N 1.3335 -0.5932 1.0853
O -0.7683 3.2653 0.6482
O -0.7152 0.5684 1.5672
C 0.9688 -1.4600 0.0488
C 0.1631 -2.7405 -2.2616
C 0.7451 -3.4598 -1.2243
H -0.9559 1.3777 -2.1283
C -0.0176 -1.3585 -2.1445
C -0.8511 2.9794 -0.7397
H 0.0162 3.4466 -1.2097
C 0.3588 0.7293 -0.5807